Bonds broken and formed (computed, gas phase, 298.15 K, bond dissociation enthalpies in kJ/mol, ±3 kJ/mol):

N#CC(NC(=O)c1ccccc1)c1ccccc1 + [H][H] (hydrogen) -> N#CC(N)c1ccccc1 + O=Cc1ccccc1 (benzaldehyde)
Broken: N-C in N#CC(NC(=O)c1ccccc1)c1ccccc1 406.8, H-H in [H][H] (hydrogen) 435.4
Formed: N-H in N#CC(N)c1ccccc1 425.1, C-H in O=Cc1ccccc1 (benzaldehyde) 380.4
ΔH = 842.2 - 805.5 = 36.7 kJ/mol

N#CC(O)NC(=O)c1ccccc1 + S (hydrogen sulfide) -> Sc1ccccc1 (thiophenol) + N#CC(O)NC=O
Broken: C-C in N#CC(O)NC(=O)c1ccccc1 437.6, S-H in S (hydrogen sulfide) 380.5
Formed: C-S in Sc1ccccc1 (thiophenol) 366.4, C-H in N#CC(O)NC=O 402.5
ΔH = 818.1 - 768.9 = 49.2 kJ/mol